Na2SiO3 clusters (machine-learned potential, ±0.5 kcal/mol), calculated:

isomer	shape	neighbours per atom	relative energy (kcal/mol)
A	flat	2.3	0
B	flat	2.0	13
C	compact	2.3	33
D	flat	2.0	101
E	flat	2.0	106
F	long	3.0	109
G	long	3.0	111

Isomer A (Å):
O (0.16, 1.33, 0.88); Si (-0.52, 0.13, 1.59); O (-1.71, 0.03, 2.59); O (0.14, -1.29, 1.24); Na (-1.39, -2.14, 2.62); Na (1.52, -0.10, -0.06)

Neighbours:
Na: 2 with 2 O
O: 2 with 1 Na and 1 Si, 1 with 2 Na and 1 Si
Si: 1 with 3 O

Isomer B (Å):
Na (2.23, 0.44, 3.02); O (1.20, -1.87, -0.89); O (1.38, -0.51, 1.50); O (-0.99, -1.51, 0.53); Si (0.56, -1.27, 0.41); Na (-0.82, -2.57, -1.40)

Neighbours:
Na: 1 with 1 O, 1 with 2 O
O: 3 with 1 Na and 1 Si
Si: 1 with 3 O

Isomer C (Å):
O -1.661 0.483 -0.295
Si -0.684 1.045 0.853
O -1.342 0.426 2.184
O 0.547 1.937 0.715
Na -1.503 -1.451 0.902
Na -3.287 1.086 1.192

Neighbours:
Na: 2 with 2 O
O: 2 with 2 Na and 1 Si, 1 with 1 Si
Si: 1 with 3 O